Heats of reaction, computed (gas phase, 298.15 K, machine-learned potential, ±0.6 kcal/mol)

reaction	type	heat of reaction (kcal/mol)
Cc1nncn1C(C)(C)CCl + hydrogen chloride (Cl) → Cc1nncn1C(C)(C)C + chlorine (ClCl)	reverse of the chlorination of a saturated carbon	27.1
Cc1nncn1CC=O + hydrogen ([H][H]) → Cc1nncn1CCO	reverse of the loss of hydrogen from the alcohol	-21.0
Cc1nncnc1C(O)(O)c1cnnnc1NN → Cc1nncnc1C(=O)c1cnnnc1NN + water (O)	reverse of the hydration of the carbonyl group	5.6
Fc1ncnnc1CCl + hydrogen chloride (Cl) → Cc1nncnc1F + chlorine (ClCl)	reverse of the chlorination of a saturated carbon	23.8